Computed conformers (gas phase, atoms numbered as in the SMILES, hydrogens last, ±0.1 kcal/mol)

**O=C(N[C@H]1CCc2ncncc2S1)N[C@H]1CCNc2ccccc21**

conformer	shape	ΔE (kcal/mol)
1	O1-C2-N3-C4 -11°; C2-N3-C4-C5 82°; O1-C2-N14-C15 -12°; C2-N14-C15-C16 138°	0.00
2	O1-C2-N3-C4 -12°; C2-N3-C4-C5 84°; O1-C2-N14-C15 -11°; C2-N14-C15-C16 137°	0.03
3	O1-C2-N3-C4 180°; C2-N3-C4-C5 165°; O1-C2-N14-C15 -8°; C2-N14-C15-C16 82°	0.21
4	O1-C2-N3-C4 -2°; C2-N3-C4-C5 126°; O1-C2-N14-C15 155°; C2-N14-C15-C16 -58°	0.77
5	O1-C2-N3-C4 179°; C2-N3-C4-C5 167°; O1-C2-N14-C15 -9°; C2-N14-C15-C16 138°	1.56

**CC(C)(C)c1ccc2cc(C3CC3)oc2c1**

conformer	shape	ΔE (kcal/mol)
1	C1-C2-C5-C6 -60°; C9-C10-C11-C12 17°	0.00
2	C1-C2-C5-C6 3°; C9-C10-C11-C12 18°	0.36
3	C1-C2-C5-C6 -60°; C9-C10-C11-C12 35°	0.73

**CO[C@H]1CC[C@]2(O)[C@@H](NO)C[C@H]12**

conformer	shape	ΔE (kcal/mol)
1	C1-O2-C3-C4 77°; C5-C6-O7-H21 -75°; C6-C8-N9-O10 -63°; C8-N9-O10-H24 -124°; hydrogen bond O7-H···O10 2.19 Å	0.00
2	C1-O2-C3-C4 171°; C5-C6-O7-H21 169°; C6-C8-N9-O10 45°; C8-N9-O10-H24 128°; hydrogen bond O7-H···O10 2.08 Å	0.93
3	C1-O2-C3-C4 176°; C5-C6-O7-H21 -72°; C6-C8-N9-O10 -59°; C8-N9-O10-H24 -125°; hydrogen bond O7-H···O10 2.26 Å	1.82
4	C1-O2-C3-C4 78°; C5-C6-O7-H21 -76°; C6-C8-N9-O10 68°; C8-N9-O10-H24 -82°; hydrogen bond O10-H···O7 2.12 Å	1.83

**CO[C@H]1CC[C@@]2(O)[C@H](NO)C[C@@H]12**

conformer	shape	ΔE (kcal/mol)
1	C1-O2-C3-C4 176°; C5-C6-O7-H21 76°; C6-C8-N9-O10 62°; C8-N9-O10-H24 124°; hydrogen bond O7-H···O10 2.16 Å	0.00
2	C1-O2-C3-C4 70°; C5-C6-O7-H21 77°; C6-C8-N9-O10 62°; C8-N9-O10-H24 124°; hydrogen bond O7-H···O10 2.16 Å	0.77
3	C1-O2-C3-C4 169°; C5-C6-O7-H21 -169°; C6-C8-N9-O10 -44°; C8-N9-O10-H24 -128°; hydrogen bond O7-H···O10 2.07 Å	1.28
4	C1-O2-C3-C4 177°; C5-C6-O7-H21 174°; C6-C8-N9-O10 -173°; C8-N9-O10-H24 126°	1.56

**CC(C)(C)c1cccc(/C=N/O)n1**

conformer	shape	ΔE (kcal/mol)
1	C1-C2-C5-C6 0°; C8-C9-C10-N11 0°; C10-N11-O12-H27 -180°	0.00
2	C1-C2-C5-C6 -180°; C8-C9-C10-N11 0°; C10-N11-O12-H27 180°	0.91
3	C1-C2-C5-C6 0°; C8-C9-C10-N11 179°; C10-N11-O12-H27 -180°	3.18
4	C1-C2-C5-C6 -180°; C8-C9-C10-N11 180°; C10-N11-O12-H27 180°	3.99

**CC(C)(C)c1cccc(/C=N\O)n1**

conformer	shape	ΔE (kcal/mol)
1	C1-C2-C5-C6 0°; C8-C9-C10-N11 180°; C10-N11-O12-H27 0°; hydrogen bond O12-H···N13 1.73 Å	0.00
2	C1-C2-C5-C6 -180°; C8-C9-C10-N11 -180°; C10-N11-O12-H27 0°; hydrogen bond O12-H···N13 1.73 Å	0.50
3	C1-C2-C5-C6 180°; C8-C9-C10-N11 0°; C10-N11-O12-H27 -180°	2.47
4	C1-C2-C5-C6 -120°; C8-C9-C10-N11 165°; C10-N11-O12-H27 -178°	5.93
5	C1-C2-C5-C6 179°; C8-C9-C10-N11 -164°; C10-N11-O12-H27 178°	6.84